# Vibrations (calculated, gas phase, harmonic)

## CN([C@@H]1CCN(CN)[C@H]2CCS[C@@H]12)C1(NO)CC1, C12H24N4OS

Frequencies (harmonic, cm-1): 31, 51, 59, 73, 96, 139, 147, 157, 175, 193, 201, 233, 240, 255, 261, 278, 284, 302, 329, 346, 389, 407, 418, 466, 473, 494, 512, 550, 580, 604, 654, 711, 744, 783, 793, 822, 831, 843, 863, 876, 893, 911, 938, 956, 972, 991, 999, 1010, 1019, 1023, 1044, 1048, 1081, 1082, 1084, 1099, 1126, 1131, 1137, 1150, 1156, 1160, 1183, 1193, 1197, 1233, 1251, 1272, 1289, 1298, 1307, 1317, 1325, 1328, 1334, 1348, 1356, 1369, 1378, 1385, 1392, 1407, 1411, 1420, 1451, 1458, 1486, 1488, 1492, 1493, 1500, 1501, 1518, 1522, 1528, 1664, 2915, 2931, 2997, 3048, 3049, 3058, 3060, 3061, 3067, 3071, 3075, 3101, 3101, 3120, 3121, 3126, 3152, 3157, 3245, 3256, 3449, 3517, 3607, 3840
Zero-point energy: 10.098 eV
Entropy at 298.15 K (vibrations below 60 cm^-1 counted as 60): 575.9 J/(mol K)
Rotational constants (GHz): 0.660, 0.268, 0.222

## CN([C@@H]1CCN(CN)[C@H]2CCS[C@H]12)C1(NO)CC1, C12H24N4OS

Frequencies (harmonic, cm-1): 44, 68, 84, 89, 115, 135, 152, 166, 174, 198, 212, 222, 247, 256, 264, 271, 279, 309, 340, 354, 386, 395, 424, 436, 447, 496, 499, 542, 604, 616, 654, 697, 718, 791, 797, 818, 846, 858, 863, 870, 893, 920, 950, 963, 969, 981, 998, 1012, 1018, 1046, 1049, 1055, 1073, 1084, 1088, 1105, 1112, 1127, 1147, 1152, 1157, 1185, 1193, 1194, 1202, 1231, 1240, 1256, 1277, 1294, 1308, 1310, 1319, 1330, 1332, 1335, 1354, 1361, 1369, 1386, 1390, 1399, 1437, 1450, 1452, 1455, 1480, 1485, 1488, 1495, 1500, 1518, 1523, 1532, 1536, 1642, 2930, 2934, 2996, 3022, 3033, 3042, 3046, 3049, 3053, 3069, 3080, 3098, 3102, 3108, 3115, 3122, 3154, 3158, 3246, 3258, 3455, 3508, 3602, 3840
Zero-point energy: 10.099 eV
Entropy at 298.15 K (vibrations below 60 cm^-1 counted as 60): 568.5 J/(mol K)
Rotational constants (GHz): 0.643, 0.275, 0.224

## CN([C@@H]1CCNC1)[C@@H]1CN(CC(F)F)[C@@H]2CCO[C@@H]21, C13H23F2N3O

Frequencies (harmonic, cm-1): 36, 49, 53, 59, 78, 88, 101, 143, 174, 202, 228, 234, 258, 267, 297, 310, 318, 345, 373, 458, 474, 496, 523, 542, 557, 588, 630, 644, 672, 691, 793, 804, 828, 846, 866, 896, 899, 908, 930, 946, 961, 965, 976, 992, 1031, 1036, 1051, 1057, 1075, 1089, 1104, 1108, 1110, 1124, 1145, 1152, 1161, 1165, 1187, 1192, 1200, 1221, 1235, 1245, 1246, 1249, 1260, 1273, 1280, 1295, 1295, 1310, 1323, 1328, 1333, 1336, 1354, 1360, 1364, 1382, 1396, 1400, 1406, 1410, 1414, 1446, 1452, 1463, 1481, 1490, 1491, 1496, 1515, 1522, 1528, 1535, 1539, 2922, 2948, 2956, 2958, 2967, 2978, 3032, 3066, 3067, 3081, 3085, 3089, 3093, 3098, 3111, 3112, 3114, 3117, 3117, 3124, 3126, 3162, 3540
Zero-point energy: 10.044 eV
Entropy at 298.15 K (vibrations below 60 cm^-1 counted as 60): 568.5 J/(mol K)
Rotational constants (GHz): 0.518, 0.236, 0.176

## CN([C@@H]1CCNC1)[C@H]1CN(CC(F)F)[C@@H]2CCO[C@H]21, C13H23F2N3O

Frequencies (harmonic, cm-1): 29, 33, 37, 59, 76, 93, 99, 112, 153, 169, 194, 228, 234, 276, 289, 306, 333, 351, 358, 427, 436, 483, 499, 515, 564, 599, 602, 662, 674, 682, 752, 801, 817, 834, 856, 882, 900, 920, 934, 950, 955, 971, 977, 983, 1008, 1035, 1037, 1057, 1081, 1093, 1112, 1117, 1130, 1133, 1152, 1156, 1165, 1178, 1196, 1200, 1209, 1225, 1226, 1237, 1249, 1264, 1282, 1285, 1287, 1295, 1300, 1309, 1314, 1328, 1350, 1355, 1366, 1375, 1376, 1393, 1402, 1403, 1414, 1431, 1434, 1460, 1465, 1472, 1483, 1496, 1501, 1504, 1508, 1515, 1522, 1528, 1532, 2950, 2955, 2965, 2970, 2989, 2992, 3026, 3050, 3055, 3060, 3070, 3086, 3092, 3097, 3099, 3104, 3105, 3116, 3119, 3120, 3130, 3132, 3511
Zero-point energy: 10.033 eV
Entropy at 298.15 K (vibrations below 60 cm^-1 counted as 60): 576.9 J/(mol K)
Rotational constants (GHz): 0.675, 0.182, 0.161

## CN([C@@H]1CCN[C@H]2C[C@@H](N(N)C#N)C[C@@H]2C1)[C@@H](/C=N\O)C(C)(C)C, C17H32N6O

Frequencies (harmonic, cm-1): 17, 26, 34, 42, 58, 61, 68, 80, 126, 145, 167, 180, 195, 210, 218, 244, 255, 257, 260, 264, 283, 292, 304, 311, 323, 332, 333, 348, 365, 383, 390, 402, 413, 434, 454, 465, 500, 514, 542, 561, 577, 579, 604, 641, 659, 664, 691, 738, 766, 802, 818, 831, 843, 895, 898, 909, 917, 932, 948, 950, 951, 958, 964, 981, 999, 1006, 1028, 1030, 1052, 1060, 1066, 1083, 1104, 1109, 1117, 1122, 1140, 1152, 1160, 1170, 1191, 1202, 1205, 1227, 1236, 1252, 1255, 1263, 1266, 1281, 1288, 1293, 1308, 1320, 1324, 1333, 1335, 1342, 1346, 1354, 1373, 1377, 1383, 1393, 1396, 1398, 1400, 1403, 1408, 1414, 1429, 1432, 1460, 1483, 1485, 1491, 1492, 1496, 1498, 1500, 1503, 1509, 1510, 1511, 1520, 1532, 1535, 1676, 1699, 2258, 2892, 2940, 2958, 2964, 3022, 3025, 3027, 3029, 3033, 3044, 3051, 3070, 3076, 3082, 3088, 3093, 3095, 3096, 3102, 3104, 3105, 3115, 3117, 3118, 3122, 3140, 3164, 3171, 3462, 3515, 3572, 3842
Zero-point energy: 13.551 eV
Entropy at 298.15 K (vibrations below 60 cm^-1 counted as 60): 696.7 J/(mol K)
Rotational constants (GHz): 0.406, 0.125, 0.119